Computed electron affinities of radicals (isolated molecules, 298.15 K, from a machine-learned potential, ±2 kJ/mol)

{"radical": "[O]CC1CCCCCC1", "anion": "[O-]CC1CCCCCC1", "electron_affinity_kj_per_mol": 184.4}